## Tautomers, calculated (gas phase, 298.15 K, machine-learned potential, ±1.9 kJ/mol)

tautomer A	tautomer B	ΔH (A to B) (kJ/mol)	ΔG (A to B) (kJ/mol)
CSC(=O)CC(C)C	CSC(O)=CC(C)C	84.0	83.0
CC(=O)NC1CC=CCC1	CC(O)=NC1CC=CCC1	54.1	54.7
CC(=O)NC1CC=CCC1	C=C(O)NC1CC=CCC1	103.6	106.6